Conformers, computed (isolated molecules, atoms numbered as in the SMILES, hydrogens last, ±0.4 kJ/mol):

**COC(CC(N)=O)(OC)c1ccc(C#N)cc1**

| conformer | shape | energy above the lowest (kJ/mol) |
| --- | --- | --- |
| 1 | C1-O2-C3-C4 -54°; O2-C3-C4-C5 -55°; C3-C4-C5-N6 -91°; C4-C5-N6-H23 15°; O2-C3-O8-C9 54° | 0.0 |
| 2 | C1-O2-C3-C4 -60°; O2-C3-C4-C5 -65°; C3-C4-C5-N6 43°; C4-C5-N6-H23 -17°; O2-C3-O8-C9 60°; hydrogen bond N6-H···O2 2.08 Å | 1.6 |
| 3 | C1-O2-C3-C4 -55°; O2-C3-C4-C5 -172°; C3-C4-C5-N6 -68°; C4-C5-N6-H23 19°; O2-C3-O8-C9 52°; hydrogen bond N6-H···O8 2.17 Å | 3.0 |
| 4 | C1-O2-C3-C4 -178°; O2-C3-C4-C5 53°; C3-C4-C5-N6 -57°; C4-C5-N6-H23 177°; O2-C3-O8-C9 -65°; hydrogen bond N6-H···O2 2.05 Å | 3.0 |

**COC(CC(N)=O)(OC)c1ccc(N)cc1**

| conformer | shape | energy above the lowest (kJ/mol) |
| --- | --- | --- |
| 1 | C1-O2-C3-C4 178°; O2-C3-C4-C5 -172°; C3-C4-C5-N6 -80°; C4-C5-N6-H22 170°; O2-C3-O8-C9 61° | 0.0 |
| 2 | C1-O2-C3-C4 55°; O2-C3-C4-C5 51°; C3-C4-C5-N6 79°; C4-C5-N6-H22 -19°; O2-C3-O8-C9 -57° | 0.5 |
| 3 | C1-O2-C3-C4 -177°; O2-C3-C4-C5 176°; C3-C4-C5-N6 41°; C4-C5-N6-H22 -18°; O2-C3-O8-C9 56°; hydrogen bond N6-H···O8 2.06 Å | 3.2 |
| 4 | C1-O2-C3-C4 -179°; O2-C3-C4-C5 53°; C3-C4-C5-N6 -56°; C4-C5-N6-H22 19°; O2-C3-O8-C9 -63°; hydrogen bond N6-H···O2 2.02 Å | 5.3 |

**COC(CC(N)=O)(OC)c1ccc([N+](=O)[O-])cc1**

| conformer | shape | energy above the lowest (kJ/mol) |
| --- | --- | --- |
| 1 | C1-O2-C3-C4 -54°; O2-C3-C4-C5 -54°; C3-C4-C5-N6 -91°; C4-C5-N6-H24 14°; O2-C3-O8-C9 54° | 0.0 |
| 2 | C1-O2-C3-C4 -55°; O2-C3-C4-C5 -172°; C3-C4-C5-N6 -68°; C4-C5-N6-H24 174°; O2-C3-O8-C9 52°; hydrogen bond N6-H···O8 2.18 Å | 2.6 |
| 3 | C1-O2-C3-C4 -54°; O2-C3-C4-C5 -44°; C3-C4-C5-N6 -61°; C4-C5-N6-H24 20°; O2-C3-O8-C9 -57°; hydrogen bond N6-H···O8 2.08 Å | 10.3 |
| 4 | C1-O2-C3-C4 58°; O2-C3-C4-C5 166°; C3-C4-C5-N6 -104°; C4-C5-N6-H24 171°; O2-C3-O8-C9 -54° | 12.4 |

**COC(CC(N)=O)(OC)c1ccccc1**

| conformer | shape | energy above the lowest (kJ/mol) |
| --- | --- | --- |
| 1 | C1-O2-C3-C4 -60°; O2-C3-C4-C5 -64°; C3-C4-C5-N6 40°; C4-C5-N6-H21 -173°; O2-C3-O8-C9 61°; hydrogen bond N6-H···O2 2.07 Å | 0.0 |
| 2 | C1-O2-C3-C4 -56°; O2-C3-C4-C5 70°; C3-C4-C5-N6 57°; C4-C5-N6-H21 -20°; O2-C3-O8-C9 53°; hydrogen bond N6-H···O8 2.03 Å | 2.1 |
| 3 | C1-O2-C3-C4 -53°; O2-C3-C4-C5 -45°; C3-C4-C5-N6 -61°; C4-C5-N6-H21 21°; O2-C3-O8-C9 -60°; hydrogen bond N6-H···O8 2.06 Å | 7.8 |
| 4 | C1-O2-C3-C4 -174°; O2-C3-C4-C5 -70°; C3-C4-C5-N6 -95°; C4-C5-N6-H21 169°; O2-C3-O8-C9 -60° | 11.7 |

**COC(CC1CC1)(OC)C(F)F**

| conformer | shape | energy above the lowest (kJ/mol) |
| --- | --- | --- |
| 1 | C1-O2-C3-C4 174°; O2-C3-C4-C5 62°; C3-C4-C5-C6 92°; O2-C3-O8-C9 63°; O2-C3-C10-F11 70° | 0.0 |
| 2 | C1-O2-C3-C4 -175°; O2-C3-C4-C5 -33°; C3-C4-C5-C6 158°; O2-C3-O8-C9 66°; O2-C3-C10-F11 -50° | 4.7 |
| 3 | C1-O2-C3-C4 57°; O2-C3-C4-C5 168°; C3-C4-C5-C6 -165°; O2-C3-O8-C9 -58°; O2-C3-C10-F11 163° | 4.8 |
| 4 | C1-O2-C3-C4 58°; O2-C3-C4-C5 168°; C3-C4-C5-C6 81°; O2-C3-O8-C9 -58°; O2-C3-C10-F11 165° | 6.8 |

**COC(CC1CC1)(OC)[C@H]1CO1**

| conformer | shape | energy above the lowest (kJ/mol) |
| --- | --- | --- |
| 1 | C1-O2-C3-C4 -54°; O2-C3-C4-C5 -165°; C3-C4-C5-C6 -150°; O2-C3-O8-C9 59°; O2-C3-C10-C11 -5° | 0.0 |
| 2 | C1-O2-C3-C4 177°; O2-C3-C4-C5 -74°; C3-C4-C5-C6 148°; O2-C3-O8-C9 -60°; O2-C3-C10-C11 -155° | 2.8 |
| 3 | C1-O2-C3-C4 -63°; O2-C3-C4-C5 -60°; C3-C4-C5-C6 162°; O2-C3-O8-C9 57°; O2-C3-C10-C11 -22° | 4.4 |
| 4 | C1-O2-C3-C4 37°; O2-C3-C4-C5 175°; C3-C4-C5-C6 89°; O2-C3-O8-C9 55°; O2-C3-C10-C11 -12° | 8.4 |
| 5 | C1-O2-C3-C4 37°; O2-C3-C4-C5 180°; C3-C4-C5-C6 -82°; O2-C3-O8-C9 55°; O2-C3-C10-C11 -12° | 14.7 |